Reaction enthalpies from bond strengths (calculated, isolated molecules, 298.15 K, bond dissociation enthalpies in kJ/mol, ±3 kJ/mol)

COC1CC(Cc2ccccc2)CCC1=O + C → COC + O=C1CCC(Cc2ccccc2)CC1
Broken: O-C in COC1CC(Cc2ccccc2)CCC1=O 323, C-H in C 438
Formed: O-C in COC 349, C-H in O=C1CCC(Cc2ccccc2)CC1 382
ΔH = 761 - 731 = 30 kJ/mol